# Proton affinities of O=C(O)CCC(O)CF, calculated (isolated molecules, 298.15 K, ±0.02 eV)

{"ion_formed": "OC(=[OH+])CCC(O)CF", "atom": "O", "proton_affinity_ev": 9.017}